# Geometry (computed, gas phase, Å, at the energy minimum)

22
C6H11NO4
O 0.9428 -0.8312 -0.0862
C -0.3250 -0.9807 -0.4973
H -0.2065 -1.2962 2.2491
O -2.3955 -2.0923 -0.1416
H -1.7867 -2.0585 2.3990
C 1.6808 0.1379 -0.8095
C -1.2062 -1.3412 1.8189
O 0.4191 1.7665 0.3884
H 2.7211 0.0066 -0.5171
C -1.1096 -1.9090 0.3968
H 2.9697 2.4681 -1.3595
H 1.7020 3.6020 -0.8170
H -2.7244 -0.0449 1.4536
H -0.5798 -2.8666 0.4310
C 1.2409 1.5522 -0.4691
N -1.8280 -0.0380 1.9212
C 1.8965 2.6374 -1.2742
H 1.4801 2.6245 -2.2823
H -1.2519 0.6736 1.4889
H 1.5884 -0.0216 -1.8840
H -2.4418 -1.5554 -0.9412
O -0.7859 -0.4332 -1.4678

Structure: CC(=O)COC(=O)[C@H](O)CN

47
C14H26F3N3O
H -0.8299 -0.7232 -0.6245
H -0.9765 -0.8579 -3.0410
F -0.0041 2.4882 5.7637
C 0.2685 1.5041 -0.2044
C 0.6297 -1.7107 -1.8617
C 0.3254 3.9678 0.1555
N 0.6079 1.3337 1.2005
H 0.2646 0.4411 1.5367
C 0.2320 -3.1763 -1.6631
C 0.5995 3.7216 1.6357
H -1.3938 0.8319 3.7221
C -0.1508 -2.6490 -3.9959
H 0.8801 -3.6678 -0.9342
F -1.3283 3.4418 4.3569
H -0.0484 -4.7115 -3.2177
C -1.5200 -4.6372 -0.8065
H 0.6467 -1.2073 0.2248
F 0.7372 4.0569 4.5005
H -1.4359 -5.3560 -1.6302
H 1.7175 -1.6824 -1.9652
H -1.7802 -2.9030 -1.8299
H -1.2004 -2.8498 -4.2129
H 1.4927 -3.8668 -3.2646
H 0.5640 2.9468 -1.7452
H -0.7532 4.0790 0.0081
H -0.8309 1.4989 -0.3432
H -1.0715 2.4219 1.9254
H 0.7832 4.9052 -0.1597
C 0.8358 2.8151 -0.6982
C 0.0258 2.3723 2.0457
C -0.0741 2.9957 4.5236
C 0.2586 -0.8017 -0.7158
H 1.3724 1.7754 3.5982
H 0.3636 -2.6198 -4.9543
H -0.1474 0.3024 4.6308
N -0.3915 0.6862 3.7289
H 1.6759 3.7154 1.8214
C 0.4249 -3.7406 -3.0765
O 0.8168 0.4758 -0.9803
H 0.1601 4.5209 2.2294
N -1.1316 -3.2777 -1.1478
C 0.2999 1.9430 3.4894
H -0.8885 -4.9889 0.0090
C -0.0030 -1.3238 -3.2089
H 1.9224 2.7423 -0.6341
H 0.6047 -0.5916 -3.7348
H -2.5500 -4.6401 -0.4557

Structure: CN[C@H]1CCC[C@H]1CO[C@@H]1CCC[C@H]([C@H](N)C(F)(F)F)N1

24
C11H10O3
H 1.2853 -3.5527 3.6482
C -0.8094 2.1363 -0.9576
H -1.0957 0.4955 -4.3664
H 1.0529 -1.8636 -0.7281
H -0.1766 -2.5398 3.6600
O -1.4220 1.3978 -4.3444
C 0.4922 -1.1807 1.2341
C -0.5331 2.1621 -3.5472
C 1.0048 -2.4321 1.8692
C 0.1276 0.0950 -0.7165
H -1.0065 1.7936 1.9991
C 0.8706 -2.5916 3.3627
C -0.4520 1.1388 0.0151
H 0.4618 2.1966 -3.9993
C -0.4299 1.6445 -2.1594
O 1.5168 -3.3027 1.1935
H -1.2889 3.0847 -0.7899
H -0.1693 -0.2580 3.0648
C -0.0889 -0.1490 1.9933
C -0.5624 1.0111 1.4010
H -0.9316 3.1725 -3.5167
H 1.4009 -1.7939 3.8825
O 0.1462 0.4027 -2.0466
C 0.6071 -1.0670 -0.1515

Structure: CC(=O)c1ccc2cc(CO)oc2c1